Geometry, calculated (isolated molecules, Å, at the energy minimum):

**O=C(O)[C@@]12CCC[C@H]3SCC[C@]31OCNC2, C11H17NO3S**

Rotational constants (GHz): 0.648, 0.507, 0.417

33
O=C(O)[C@@]12CCC[C@H]3SCC[C@]31OCNC2
O 2.741 0.114 -1.263
C 2.047 0.154 -0.279
O 2.553 -0.136 0.941
C 0.612 0.657 -0.247
C 0.184 0.977 -1.683
C 0.179 -0.257 -2.604
C 0.003 -1.554 -1.809
C -0.986 -1.313 -0.686
S -1.443 -2.844 0.194
C -1.163 -2.118 1.830
C -0.048 -1.116 1.596
C -0.465 -0.305 0.369
O -1.644 0.456 0.675
C -1.447 1.599 1.492
N -0.584 2.571 0.894
C 0.697 1.960 0.606
H 3.481 -0.361 0.789
H 0.839 1.747 -2.092
H -0.822 1.396 -1.629
H 1.103 -0.302 -3.174
H -0.643 -0.161 -3.316
H -0.356 -2.354 -2.456
H 0.953 -1.898 -1.396
H -1.895 -0.877 -1.100
H -0.870 -2.912 2.514
H -2.070 -1.640 2.194
H 0.141 -0.484 2.464
H 0.868 -1.659 1.378
H -1.020 1.313 2.457
H -2.438 2.015 1.647
H -1.009 2.931 0.049
H 1.334 2.675 0.085
H 1.170 1.727 1.560

**O=C(O)[C@@]12CCCC[C@@H]1C2, C8H12O2**

Rotational constants (GHz): 2.411, 1.063, 0.876

22
O=C(O)[C@@]12CCCC[C@@H]1C2
O -1.040 1.074 2.780
C -1.151 0.184 1.972
O -2.183 -0.686 2.010
C -0.205 -0.083 0.861
C -0.494 -1.255 -0.052
C 0.306 -1.201 -1.350
C 0.132 0.156 -2.015
C 0.777 1.261 -1.183
C 0.447 1.178 0.298
C 1.225 0.280 1.198
H -2.720 -0.415 2.764
H -0.311 -2.190 0.480
H -1.555 -1.241 -0.306
H -0.038 -1.999 -2.008
H 1.367 -1.388 -1.162
H -0.938 0.356 -2.123
H 0.561 0.157 -3.017
H 0.464 2.235 -1.560
H 1.861 1.214 -1.309
H 0.097 2.087 0.766
H 1.410 0.611 2.208
H 1.990 -0.336 0.748

**O=C(O)[C@@]12CCCC[C@@H]1CCNC2, C10H17NO2**

Rotational constants (GHz): 1.073, 0.831, 0.628

30
O=C(O)[C@@]12CCCC[C@@H]1CCNC2
O 2.167 2.107 -0.800
C 2.013 0.994 -0.369
O 3.009 0.104 -0.397
C 0.658 0.526 0.206
C 0.036 1.726 0.935
C -1.435 1.546 1.289
C -2.243 1.216 0.042
C -1.699 -0.044 -0.616
C -0.223 0.093 -0.997
C 0.313 -1.201 -1.619
C 0.510 -2.297 -0.581
N 1.399 -1.809 0.478
C 0.825 -0.651 1.174
H 2.653 -0.773 -0.103
H 0.625 1.938 1.831
H 0.143 2.592 0.283
H -1.803 2.463 1.751
H -1.568 0.751 2.028
H -3.298 1.088 0.287
H -2.175 2.050 -0.662
H -2.263 -0.279 -1.521
H -1.844 -0.888 0.065
H -0.153 0.893 -1.740
H -0.381 -1.551 -2.385
H 1.268 -1.010 -2.112
H 0.972 -3.171 -1.039
H -0.457 -2.609 -0.169
H 1.593 -2.547 1.141
H 1.501 -0.365 1.981
H -0.145 -0.893 1.621

**O=C(O)[C@@]12CCCC[C@H]1CCNC2, C10H17NO2**

Rotational constants (GHz): 1.206, 0.767, 0.648

30
O=C(O)[C@@]12CCCC[C@H]1CCNC2
O -1.445 -1.644 -1.601
C -0.922 -1.561 -0.519
O -1.372 -2.292 0.505
C 0.268 -0.623 -0.236
C 1.052 -0.362 -1.530
C 0.321 0.508 -2.554
C -0.234 1.788 -1.937
C -1.063 1.493 -0.690
C -0.216 0.737 0.324
C -0.853 0.598 1.701
C 0.113 -0.089 2.656
N 0.516 -1.382 2.096
C 1.209 -1.232 0.813
H -0.802 -2.114 1.298
H 1.331 -1.314 -1.985
H 1.982 0.139 -1.240
H -0.493 -0.067 -2.986
H 1.015 0.756 -3.360
H -0.831 2.325 -2.674
H 0.592 2.449 -1.654
H -1.945 0.904 -0.954
H -1.416 2.424 -0.241
H 0.708 1.319 0.463
H -1.784 0.032 1.639
H -1.098 1.589 2.088
H -0.353 -0.265 3.625
H 0.986 0.560 2.811
H 1.097 -1.887 2.750
H 2.082 -0.573 0.902
H 1.557 -2.215 0.490

**O=C(O)[C@@]12CCCC[C@H]1OCNC2, C9H15NO3**

Rotational constants (GHz): 1.154, 0.814, 0.680

28
O=C(O)[C@@]12CCCC[C@H]1OCNC2
O 1.522 1.097 -2.090
C 1.333 0.813 -0.938
O 2.353 0.790 -0.064
C -0.069 0.540 -0.377
C -0.951 -0.046 -1.478
C -0.492 -1.447 -1.873
C -0.439 -2.380 -0.666
C 0.430 -1.805 0.452
C -0.074 -0.426 0.817
O 0.689 0.110 1.903
C 0.100 1.349 2.346
N 0.036 2.361 1.341
C -0.625 1.887 0.132
H 2.009 0.527 0.812
H -1.978 -0.088 -1.103
H -0.937 0.620 -2.339
H -1.163 -1.853 -2.630
H 0.497 -1.380 -2.331
H -1.452 -2.535 -0.283
H -0.060 -3.359 -0.960
H 0.405 -2.440 1.337
H 1.470 -1.740 0.123
H -1.118 -0.510 1.152
H -0.915 1.125 2.685
H 0.707 1.682 3.182
H 0.959 2.720 1.132
H -1.684 1.741 0.362
H -0.553 2.647 -0.644

**O=C(O)[C@@]12CCCC[C@@H]3CNCS[C@@]31CC[C@@H](F)C2, C14H22FNO2S**

Rotational constants (GHz): 0.506, 0.377, 0.284

41
O=C(O)[C@@]12CCCC[C@@H]3CNCS[C@@]31CC[C@@H](F)C2
O 1.001 -0.160 -2.414
C 1.646 0.081 -1.426
O 2.940 0.459 -1.507
C 1.180 0.067 0.030
C 1.416 1.484 0.611
C 1.126 2.691 -0.283
C -0.190 2.649 -1.063
C -1.324 1.912 -0.354
C -1.357 0.397 -0.607
C -2.793 -0.114 -0.383
N -3.285 -0.069 0.989
C -2.476 -0.860 1.872
S -0.719 -0.363 1.972
C -0.302 -0.442 0.164
C -0.357 -1.912 -0.305
C 0.592 -2.840 0.441
C 2.012 -2.337 0.404
F 2.493 -2.463 -0.909
C 2.121 -0.885 0.810
H 3.166 0.420 -2.445
H 2.462 1.544 0.915
H 0.825 1.555 1.523
H 1.952 2.836 -0.979
H 1.125 3.566 0.371
H -0.036 2.185 -2.038
H -0.499 3.676 -1.263
H -2.272 2.311 -0.725
H -1.303 2.121 0.719
H -1.149 0.239 -1.668
H -2.899 -1.141 -0.732
H -3.461 0.489 -0.998
H -3.308 0.889 1.317
H -2.535 -1.904 1.566
H -2.839 -0.784 2.895
H -1.367 -2.300 -0.195
H -0.132 -1.926 -1.372
H 0.292 -2.918 1.487
H 0.557 -3.840 0.006
H 2.666 -2.952 1.024
H 3.148 -0.551 0.675
H 1.883 -0.809 1.872